**Heats of reaction (computed, gas phase, 298.15 K, from a machine-learned potential, ±0.6 kcal/mol)**

reaction,reaction enthalpy (kcal/mol)
CCC1CC(F)OC1=O + methane (C) → ethane (CC) + CC1CC(F)OC1=O,2.8
COC#CN(Cc1nnns1)C(F)F + hydrogen ([H][H]) → COC=CN(Cc1nnns1)C(F)F,-55.2
C=C(C)CO[SiH2]CF + hydrogen ([H][H]) → CC(C)CO[SiH2]CF,-29.5